Calculated enthalpies of isomers (gas phase, 298.15 K, ±0.012 eV):

C3H8BCl:

isomer: ΔH relative to the lowest isomer listed (eV)
- CB(C)CCl: 0.000
- CBCCCl: 0.503

C13H13F3O2:

- O=C1[C@H](Cc2ccccc2)CC[C@H]1OC(F)(F)F: 0.000
- O=C1[C@H](Cc2ccccc2)CC[C@@H]1OC(F)(F)F: 0.011

C6H13NO:

- CCC(C)(C)C(N)=O: 0.000
- CC(C)(C)CC(=N)O: 0.444